Computed isomers (isolated molecules, 298.15 K):

**C9H10O2 (±0.2 kcal/mol)**

isomer	enthalpy above the lowest of these (kcal/mol)
CC(=O)[C@H]1C=C[C@@H](C=O)C=C1	0.0
CC(=O)[C@H]1C=C[C@H](C=O)C=C1	0.2

**C9H12N4O2 (±0.7 kcal/mol)**

isomer	enthalpy above the lowest of these (kcal/mol)
O=C(Nc1cncnn1)C1CCOCC1	0.0
O/N=C\O[C@@H]1CCCNc2cncnc21	25.7
COc1nc2c[nH]c(OC)c2nc1CN	4.4
CC(C)(CO)c1nnc(CO)nc1C#N	16.4

**C5H8OS (±0.17 kcal/mol)**

isomer	enthalpy above the lowest of these (kcal/mol)
C1C[C@@H]2OC[C@@H]2S1	0.0
C1C[C@@H]2OC[C@H]2S1	28.2

**C11H12FN5OS (±0.8 kcal/mol)**

isomer	enthalpy above the lowest of these (kcal/mol)
Oc1nc(F)nnc1CNC[C@@H]1CCc2csnc21	40.3
C[C@@]1(C#N)C[C@H](NC(=O)Nc2ccncn2)S[C@H]1F	0.0

**C9H9F3O (±0.2 kcal/mol)**

isomer	enthalpy above the lowest of these (kcal/mol)
CC(=O)[C@H]1C=C[C@@H](C(F)(F)F)C=C1	0.0
CC(=O)[C@H]1C=C[C@H](C(F)(F)F)C=C1	0.8

**C10H18O (±0.2 kcal/mol)**

isomer	enthalpy above the lowest of these (kcal/mol)
CC(=O)C/C=C\CC(C)(C)C	0.8
CC(=O)C/C=C/CC(C)(C)C	0.0

**C8H11NO3 (±0.5 kcal/mol)**

isomer	enthalpy above the lowest of these (kcal/mol)
C#CCCN(C=O)CC(=O)OC	18.7
C#CC[C@@H](NC(C)=O)OC(C)=O	0.0

**C11H14O2 (±0.2 kcal/mol)**

isomer	enthalpy above the lowest of these (kcal/mol)
CO[C@@H]1CCC=C[C@H]1c1ccco1	0.0
CO[C@@H]1CCC=C[C@@H]1c1ccco1	0.3